**Electron affinities of radicals, calculated (gas phase, 298.15 K, ±1.8 kJ/mol)**

radical	anion	electron affinity (kJ/mol)
O=C(O)C(=O)[CH]Cl	O=C(O)C(=O)[CH-]Cl	298.6